Geometry (calculated, isolated molecules, Å, at the energy minimum)

42
C14H18N3O4PS2
H 0.034 -3.171 0.264
N -1.685 -6.545 3.317
H 2.638 5.971 -1.779
C -0.396 0.894 -0.949
C 0.101 1.957 -3.655
H 1.799 2.202 -2.374
O 0.652 -1.104 -0.343
H 0.111 6.472 -3.000
C -0.998 -4.710 4.619
O -1.123 2.576 -3.990
C -0.463 -3.396 4.715
C 2.312 4.942 -1.630
C -0.128 -2.718 3.580
H -0.584 5.315 -1.850
P 1.351 4.423 -3.106
C -0.107 0.501 -3.273
H 0.854 0.010 -3.110
O 0.340 -0.457 1.810
N 0.051 -2.640 1.119
H -1.141 0.728 -0.170
C -1.407 -5.597 5.604
S -1.945 -7.006 4.856
C -0.161 5.427 -2.849
H -0.907 5.150 -3.591
H -0.978 -5.037 1.190
C -0.318 -3.319 2.293
C 0.334 -1.322 0.968
H -1.403 -5.465 6.674
H 3.202 4.320 -1.532
H 1.199 0.684 0.250
H 0.711 1.985 -4.562
H 0.278 -1.722 3.634
H -0.317 -2.937 5.682
S -0.111 2.690 -1.016
C -0.831 -4.581 2.160
O -0.933 0.367 -2.116
H -1.678 2.539 -3.204
C 0.854 2.719 -2.561
N 0.889 0.281 -0.634
H -0.652 -0.007 -4.064
H 1.734 4.884 -0.708
C -1.179 -5.304 3.330
SMILES: CP(C)[C@H]1S[C@H](NOC(=O)Nc2ccc3csnc3c2)OC[C@H]1O

42
C14H18N3O4PS2
C 2.663 -1.007 -5.078
H 0.128 -1.234 -6.585
H 0.844 0.987 -1.985
C -0.424 1.360 3.287
O -0.201 -0.177 -0.669
H -1.142 0.082 -2.496
C -1.721 0.907 5.726
C 1.015 0.313 -1.139
H 3.425 -0.635 -4.396
S 2.132 -1.029 -1.668
N 0.290 1.435 2.084
C -0.911 -0.121 5.167
H -1.047 -2.302 -3.118
C 0.999 -1.684 -2.942
C -1.193 2.374 3.789
H 2.805 -0.524 -6.043
S -3.211 2.443 7.005
H 2.782 -2.085 -5.199
C -0.287 0.111 3.982
O -0.326 -2.978 -1.375
H 1.425 -2.654 -3.212
C -0.384 -1.941 -2.329
H 0.333 -0.658 3.538
C 0.299 2.475 1.219
H -1.302 3.313 3.275
C -0.017 -1.602 -5.570
N -2.638 3.068 5.616
C -1.856 2.152 5.028
H -1.075 -1.508 -5.334
C -1.004 -0.688 -1.730
O 1.055 2.273 0.076
H -1.963 -0.934 -1.284
H 0.248 -2.672 -0.664
O -0.250 3.536 1.328
N 1.658 0.977 -0.032
H 2.616 1.193 -0.288
H 0.269 -2.655 -5.537
C -2.459 0.940 6.898
P 1.002 -0.572 -4.437
H -0.795 -1.067 5.676
H 0.789 0.618 1.771
H -2.573 0.172 7.645
SMILES: CP(C)[C@H]1S[C@H](NOC(=O)Nc2ccc3csnc3c2)OC[C@@H]1O

42
C14H18N3O4PS2
C 0.101 3.194 3.681
O 0.247 -0.028 0.518
S -1.196 -2.054 -2.562
C -1.885 4.143 4.796
H 3.567 -2.935 -3.374
C 0.594 -4.912 -2.116
H 1.805 -0.427 -1.782
C -0.468 4.119 4.593
N 0.246 5.004 5.303
O -1.911 0.324 1.151
H 2.101 -1.258 -4.102
N -0.267 -1.126 -0.258
H -3.780 3.239 4.225
C -0.725 2.334 3.006
C 1.205 -0.031 -2.607
C 1.095 -1.044 -3.735
C -0.823 -0.621 -1.503
H 1.173 3.186 3.533
H 0.576 -1.670 -0.431
C 0.456 -2.357 -3.271
H -0.470 -0.235 -4.510
O -0.081 0.372 -2.153
H 3.479 -4.579 -2.757
N -0.129 1.424 2.120
H 1.173 -5.663 -1.578
C 2.900 -3.782 -3.222
C -2.207 5.122 5.724
H 2.536 -4.131 -4.190
H -3.178 5.402 6.100
H 0.413 -5.263 -3.133
H 0.874 1.457 2.055
H 1.674 0.876 -2.981
H -0.358 -4.781 -1.604
S -0.784 5.871 6.219
O 0.398 -0.498 -4.832
C -0.737 0.550 1.268
H -1.781 -0.165 -1.274
C -2.145 2.350 3.207
C -2.709 3.233 4.079
H 0.256 -2.961 -4.160
P 1.519 -3.333 -2.098
H -2.752 1.652 2.657
SMILES: CP(C)[C@H]1S[C@@H](NOC(=O)Nc2ccc3csnc3c2)OC[C@@H]1O

19
C6H8N2O3
H 0.684 -2.702 2.437
H -0.882 3.854 -2.635
C 0.403 -2.933 1.409
H 0.126 4.202 -1.202
H -0.513 -3.521 1.437
C 0.185 -1.658 0.665
O 1.361 -3.763 0.769
O -0.383 2.544 0.759
H -1.619 3.972 -1.012
H 0.224 -2.418 -1.308
O -0.544 2.254 -1.464
C -0.373 1.826 -0.212
N -0.108 -0.419 -1.197
C 0.018 -0.356 1.073
N 0.095 -1.638 -0.689
C -0.743 3.666 -1.577
C -0.166 0.368 -0.124
H 2.209 -3.314 0.795
H 0.025 0.035 2.074
SMILES: COC(=O)c1cc(CO)[nH]n1

21
C10H10S
C 1.099 0.197 0.279
H -3.387 -1.186 -0.939
C 2.496 0.262 0.383
H -3.894 -2.516 0.103
C 2.491 2.247 -1.005
C 3.178 1.281 -0.255
H 3.043 3.036 -1.495
H -3.011 -0.646 1.485
H 4.255 1.336 -0.178
H 3.030 -0.481 0.959
C -3.035 -1.941 -0.237
C -1.111 -0.508 0.539
C 0.187 -0.753 0.850
H -1.989 -2.061 1.648
C -2.317 -1.294 0.946
C 0.426 1.173 -0.478
S -1.285 0.899 -0.472
H 0.581 2.944 -1.704
C 1.112 2.202 -1.125
H 0.494 -1.583 1.470
H -2.362 -2.609 -0.773
SMILES: CCc1cc2ccccc2s1

19
C8H9NO
H 1.610 -0.952 -1.826
O 1.818 1.950 -2.970
C -1.113 -1.771 1.183
H 0.833 -0.267 0.088
C 0.144 0.531 -0.166
H -0.309 2.085 -1.522
C -1.601 -0.448 1.463
H -0.341 -3.859 0.749
N 2.103 -0.151 -2.174
C -0.696 -2.878 0.945
H 0.230 0.154 2.542
H 2.774 -0.309 -2.904
H -1.236 1.168 2.942
C 1.464 1.060 -2.219
C -0.744 0.511 2.243
H -2.668 -0.378 1.613
C 0.338 1.254 -1.273
H -1.646 1.546 0.510
C -0.959 0.754 0.775
SMILES: C#C[C@H]1C[C@H]1/C=C/C(N)=O